**Geometry of CCO[C@@]12CC[C@H](/C=N/O)C[C@@H]1CCCO2, C12H21NO3, computed (isolated molecules, Å, at the energy minimum)**

Rotational constants (GHz): 1.074, 0.278, 0.248

37
CCO[C@@]12CC[C@H](/C=N/O)C[C@@H]1CCCO2
H -0.5879 -2.2563 -1.8560
H -1.0614 3.3026 0.1283
C 3.1052 -1.5982 1.2374
H 0.5337 -2.4768 1.1606
C 1.8621 -0.7741 1.2319
H -0.8995 -0.5339 1.5817
O 4.8174 -2.6761 2.1112
O -1.5949 1.3030 0.0711
H -3.6944 2.3603 -1.1045
H -1.7892 -2.5223 0.2826
H 3.5266 -1.9426 0.2932
H 5.1412 -2.8284 3.0013
H 2.8897 1.0975 0.9064
H -2.3032 -2.0446 -2.1643
C -1.6542 2.6132 -0.4784
H 1.0022 -1.8434 -0.4109
C -0.5898 -0.7516 0.5562
C -3.1048 3.0323 -0.4832
C -0.3848 0.6025 -0.1305
H -3.5088 3.0082 0.5270
O -0.1224 0.4333 -1.5114
C -1.1730 -0.2289 -2.2143
H 0.9624 2.2623 -0.1569
H 2.3736 0.2877 -0.5690
H 1.6167 -0.5372 2.2707
C -1.7059 -1.5237 -0.1503
H -2.0814 0.3788 -2.1690
N 3.6686 -1.8969 2.3386
C 0.8065 1.3610 0.4352
H -2.6534 -1.0119 0.0197
H -1.2420 2.6112 -1.4899
C 2.0780 0.5248 0.4559
H -0.8388 -0.2757 -3.2484
H 0.5450 1.6655 1.4514
C 0.7087 -1.5550 0.6017
C -1.4432 -1.6112 -1.6512
H -3.2048 4.0443 -0.8734